**Enthalpies of homolysis of N#Cc1nsnc1F (computed, isolated molecules, 298.15 K, machine-learned potential, ±1.9 kJ/mol)**

{"bond": "C-C", "radicals_formed": "[C]#N + Fc1[c]nsn1", "enthalpy_of_homolysis_kj_per_mol": 539}
{"bond": "C-F", "radicals_formed": "N#Cc1[c]nsn1 + [F]", "enthalpy_of_homolysis_kj_per_mol": 524}